# Bond lengths and angles of CC1(N(C(=O)CBr)[C@@H](CN[C@@H]2CCCOC2)c2cnc[nH]2)COC1 (calculated, isolated molecules, atoms numbered as in the SMILES, hydrogens last)

bond: length (Å)
- C1-C2: 1.518
- C2-N3: 1.462
- N3-C4: 1.353
- C4=O5: 1.228
- C4-C6: 1.513
- C6-Br7: 1.944
- N3-C8: 1.480
- C8-C9: 1.532
- C9-N10: 1.453
- N10-C11: 1.460
- C11-C12: 1.529
- C12-C13: 1.525
- C13-C14: 1.518
- C14-O15: 1.417
- O15-C16: 1.411
- C8-C17: 1.492
- C17:C18: 1.372
- C18:N19: 1.375
- N19:C20: 1.314
- C20:N21: 1.356
- C2-C22: 1.543
- C22-O23: 1.433
- O23-C24: 1.440
- C24-C2: 1.544
- C16-C11: 1.523
- N21:C17: 1.373

angle: value (degrees)
- C1-C2-N3: 112.5
- C1-C2-C22: 113.4
- C1-C2-C24: 112.2
- N3-C2-C22: 118.5
- N3-C2-C24: 114.2
- C22-C2-C24: 82.9
- C2-N3-C4: 125.3
- C2-N3-C8: 115.1
- C4-N3-C8: 119.3
- N3-C4-O5: 123.0
- N3-C4-C6: 119.0
- O5-C4-C6: 118.0
- C4-C6-Br7: 107.6
- N3-C8-C9: 112.0